Effects of one substituent, calculated (isolated molecules, 298.15 K, ±0.5 kcal/mol)

Bond dissociation enthalpy

substituent: molecule | product | bond dissociation enthalpy (kcal/mol)
- tert-butyl: CC(C)(C)c1cnccc1Br | CC(C)(C)c1[c]nccc1Br + [H] | 104.6
- methoxy: COc1cnccc1Br | COc1[c]nccc1Br + [H] | 105.4
- dimethylamino: CN(C)c1cnccc1Br | CN(C)c1[c]nccc1Br + [H] | 105.4
- isopropyl: CC(C)c1cnccc1Br | CC(C)c1[c]nccc1Br + [H] | 105.9
- cyclopropyl: Brc1ccncc1C1CC1 | Brc1ccn[c]c1C1CC1 + [H] | 105.9
- carbamoyl: NC(=O)c1cnccc1Br | NC(=O)c1[c]nccc1Br + [H] | 106.8
- ethyl: CCc1cnccc1Br | CCc1[c]nccc1Br + [H] | 107.0
- aminomethyl: NCc1cnccc1Br | NCc1[c]nccc1Br + [H] | 107.1
- benzyl: Brc1ccncc1Cc1ccccc1 | Brc1ccn[c]c1Cc1ccccc1 + [H] | 107.1
- mercapto: Sc1cnccc1Br | Sc1[c]nccc1Br + [H] | 107.2
- phenyl: Brc1ccncc1-c1ccccc1 | Brc1ccn[c]c1-c1ccccc1 + [H] | 107.8
- acetamido: CC(=O)Nc1cnccc1Br | CC(=O)Nc1[c]nccc1Br + [H] | 107.8
- hydroxy: Oc1cnccc1Br | Oc1[c]nccc1Br + [H] | 108.0
- methoxycarbonyl: COC(=O)c1cnccc1Br | COC(=O)c1[c]nccc1Br + [H] | 108.0
- acetoxy: CC(=O)Oc1cnccc1Br | CC(=O)Oc1[c]nccc1Br + [H] | 108.1
- trifluoromethyl: FC(F)(F)c1cnccc1Br | FC(F)(F)c1[c]nccc1Br + [H] | 108.2
- methylthio: CSc1cnccc1Br | CSc1[c]nccc1Br + [H] | 108.3
- ethynyl: C#Cc1cnccc1Br | C#Cc1[c]nccc1Br + [H] | 108.3
- chloro: Clc1cnccc1Br | Clc1[c]nccc1Br + [H] | 108.4
- cyano: N#Cc1cnccc1Br | N#Cc1[c]nccc1Br + [H] | 108.7

- H: C=C(C)[SiH2]OC | C=C(C)[SiH]OC + [H] | 92.8
- trimethylsilyl: C=C(C)[SiH2]OC[Si](C)(C)C | C=C(C)[SiH]OC[Si](C)(C)C + [H] | 93.0
- silyl: C=C(C)[SiH2]OC[SiH3] | C=C(C)[SiH]OC[SiH3] + [H] | 93.0
- propynyl: C=C(C)[SiH2]OCC#CC | C=C(C)[SiH]OCC#CC + [H] | 93.3
- trifluoromethyl: C=C(C)[SiH2]OCC(F)(F)F | C=C(C)[SiH]OCC(F)(F)F + [H] | 93.4
- bromo: C=C(C)[SiH2]OCBr | C=C(C)[SiH]OCBr + [H] | 93.6
- phenyl: C=C(C)[SiH2]OCc1ccccc1 | C=C(C)[SiH]OCc1ccccc1 + [H] | 94.1
- 4-chlorophenyl: C=C(C)[SiH2]OCc1ccc(Cl)cc1 | C=C(C)[SiH]OCc1ccc(Cl)cc1 + [H] | 94.2
- carbamoyl: C=C(C)[SiH2]OCC(N)=O | C=C(C)[SiH]OCC(N)=O + [H] | 94.2

Deprotonation enthalpy

substituent: molecule | product | deprotonation enthalpy (kcal/mol)
- nitro: N#CCC(=O)C[N+](=O)[O-] | N#CCC(=O)[CH-][N+](=O)[O-] | 317.9
- cyano: N#CCC(=O)CC#N | N#C[CH-]C(=O)CC#N | 323.5
- formyl: N#CCC(=O)CC=O | N#CCC(=O)[CH-]C=O | 324.9
- methoxycarbonyl: COC(=O)CC(=O)CC#N | COC(=O)[CH-]C(=O)CC#N | 330.4
- dihydroxyboryl: N#CCC(=O)CB(O)O | N#CCC(=O)[CH-]B(O)O | 332.2
- trifluoromethyl: N#CCC(=O)CC(F)(F)F | N#CCC(=O)[CH-]C(F)(F)F | 335.6
- phenyl: N#CCC(=O)Cc1ccccc1 | N#CCC(=O)[CH-]c1ccccc1 | 338.0
- 4-methylphenyl: Cc1ccc(CC(=O)CC#N)cc1 | Cc1ccc([CH-]C(=O)CC#N)cc1 | 339.2
- acetamido: CC(=O)NCC(=O)CC#N | CC(=O)N[CH-]C(=O)CC#N | 339.8
- methylthio: CSCC(=O)CC#N | CS[CH-]C(=O)CC#N | 343.1
- acetoxy: CC(=O)OCC(=O)CC#N | CC(=O)O[CH-]C(=O)CC#N | 344.1
- chloro: N#CCC(=O)CCl | N#CCC(=O)[CH-]Cl | 344.2
- hydroxy: N#CCC(=O)CO | N#CCC(=O)[CH-]O | 346.7
- carboxymethyl: N#CCC(=O)CCC(=O)O | N#CCC(=O)[CH-]CC(=O)O | 348.2
- allyl: C=CCCC(=O)CC#N | C=CC[CH-]C(=O)CC#N | 348.9
- aminomethyl: N#CCC(=O)CCN | N#CCC(=O)[CH-]CN | 349.2
- dimethylamino: CN(C)CC(=O)CC#N | CN(C)[CH-]C(=O)CC#N | 351.9
- H: CC(=O)CC#N | [CH2-]C(=O)CC#N | 353.3